## Geometry, calculated (isolated molecules, Å, at the energy minimum)

19
C5H11NOS
H 1.026 -3.397 -1.132
C -0.445 0.634 0.671
H -2.065 1.426 2.947
H 2.009 -0.640 -1.372
H 1.305 -1.335 0.098
H -0.588 -0.230 1.308
H 0.887 2.168 0.547
H 0.167 1.118 -1.369
C -1.876 2.272 2.291
H -2.697 2.980 2.379
N 0.930 1.164 0.686
H 1.662 -2.641 -2.609
O 0.184 -1.571 -1.629
C 0.761 -2.798 -2.008
H -0.948 2.762 2.575
S -1.820 1.739 0.568
C 0.416 0.496 -0.518
H 0.025 -3.334 -2.599
C 1.067 -0.812 -0.836

Structure: COC[C@@H]1N[C@H]1SC

17
C4H8N2O3
H -0.892 -1.119 0.528
C 0.935 -0.026 -1.274
N -0.040 -0.675 -2.109
H -0.843 1.214 -1.485
N 1.617 -0.827 -0.241
O -1.487 0.790 1.066
H -0.155 -1.628 -1.770
H -2.325 -0.451 -0.267
C -0.313 1.010 1.826
H -0.571 1.721 2.604
H 0.033 0.080 2.287
C -0.510 0.266 -1.083
C -1.325 -0.213 0.094
H 1.625 0.679 -1.706
O 2.538 -0.279 0.341
H 0.495 1.424 1.219
O 1.218 -1.965 -0.029

Structure: COC[C@@H]1N[C@@H]1[N+](=O)[O-]